## Molecules in contact, computed (isolated molecules, best geometry found, against the relaxed molecules far apart, machine-learned potential, ±0.4 kJ/mol)

| pair | energy gained on contact (kJ/mol) | closest contact |
| --- | --- | --- |
| NC(=O)CC=O with c1cnc[nH]1 | 39 | O···H 1.89 Å |
| CC with c1ccoc1 | 8 | H···O 2.83 Å |
| CC(=N)C1CC1 with CC(C)=O | 23 | H···H 2.47 Å |

20
NC(=O)CC=O and c1cnc[nH]1, energy gained on contact 39 kJ/mol
N 0.497 -0.417 -3.147
C 0.032 -0.110 -1.930
O -0.581 0.925 -1.693
C 0.278 -1.109 -0.812
C 1.088 -2.352 -1.052
O 1.588 -2.693 -2.099
H 1.024 -1.265 -3.286
H 0.345 0.243 -3.888
H -0.696 -1.423 -0.428
H 0.732 -0.573 0.026
H 1.208 -2.983 -0.156
C 0.270 1.722 1.849
C -0.025 1.370 3.138
N -1.286 0.825 3.212
C -1.737 0.855 1.977
N -0.842 1.394 1.114
H 1.134 2.179 1.403
H 0.590 1.482 4.014
H -2.704 0.506 1.658
H -0.914 1.422 0.102

17
CC and c1ccoc1, energy gained on contact 8 kJ/mol
C -2.188 -0.021 -0.786
C -1.762 0.773 0.440
H -1.678 0.334 -1.681
H -1.948 -1.077 -0.674
H -3.260 0.064 -0.960
H -2.266 0.414 1.336
H -2.002 1.830 0.328
H -0.689 0.693 0.609
C 2.034 -0.427 1.137
C 2.242 0.568 0.127
C 1.617 0.109 -0.983
O 1.036 -1.096 -0.744
C 1.300 -1.404 0.553
H 2.381 -0.412 2.154
H 2.781 1.494 0.219
H 1.498 0.498 -1.977
H 0.904 -2.339 0.903

25
CC(=N)C1CC1 and CC(C)=O, energy gained on contact 23 kJ/mol
C 2.165 0.381 0.937
C 1.290 0.016 -0.228
N 0.929 0.818 -1.156
C 0.860 -1.403 -0.273
C -0.027 -1.886 -1.379
C 1.421 -2.258 -1.392
H 2.517 1.408 0.862
H 1.595 0.268 1.860
H 3.022 -0.291 0.988
H 1.354 1.732 -1.005
H 0.766 -1.882 0.692
H -0.345 -1.137 -2.087
H -0.747 -2.652 -1.135
H 1.699 -3.273 -1.155
H 2.053 -1.752 -2.107
C -2.411 0.114 0.226
C -1.538 0.924 1.145
C -1.463 2.400 0.858
O -0.917 0.417 2.056
H -2.446 -0.919 0.557
H -3.416 0.535 0.192
H -1.997 0.164 -0.781
H -1.114 2.549 -0.164
H -0.792 2.885 1.560
H -2.457 2.843 0.931